## Geometry (computed, gas phase, Å, at the energy minimum)

### O=C(Nc1ncccc1COc1nccs1)[C@H]1CC[C@@H](/C=N/O)C1, C16H18N4O3S

Rotational constants (GHz): 0.410, 0.097, 0.084

42
O=C(Nc1ncccc1COc1nccs1)[C@H]1CC[C@@H](/C=N/O)C1 C16H18N4O3S
O 0.8868 -1.1810 1.2481
C 0.5410 -0.3023 0.4773
N -0.0763 -0.6700 -0.7014
C -0.8093 0.0888 -1.6086
N -1.3758 1.2162 -1.1772
C -2.1179 1.9197 -2.0336
C -2.3611 1.5322 -3.3419
C -1.7581 0.3646 -3.7863
C -0.9567 -0.3794 -2.9307
C -0.2581 -1.5939 -3.4711
O -1.1693 -2.6841 -3.7416
C -1.5025 -3.4316 -2.6910
N -1.0505 -3.2914 -1.4854
C -1.6021 -4.2543 -0.6611
C -2.4659 -5.1111 -1.2559
S -2.6242 -4.7242 -2.9311
C 0.7928 1.1598 0.7638
C -0.2789 1.6707 1.7638
C 0.4186 1.6308 3.1186
C 1.8312 2.1155 2.7843
C 2.8256 1.8496 3.8569
N 3.4653 2.8120 4.3909
O 4.3459 2.3312 5.3783
C 2.1460 1.3558 1.4839
H -0.1799 -1.6788 -0.8107
H -2.5479 2.8315 -1.6392
H -2.9866 2.1290 -3.9879
H -1.8936 0.0279 -4.8063
H 0.1571 -1.3728 -4.4504
H 0.5357 -1.9403 -2.8143
H -1.3216 -4.2668 0.3795
H -3.0078 -5.9299 -0.8173
H 0.7409 1.7277 -0.1594
H -1.1943 1.0845 1.7260
H -0.5404 2.6971 1.5047
H 0.4662 0.6016 3.4820
H -0.0706 2.2435 3.8744
H 1.8077 3.1911 2.5981
H 3.0010 0.8239 4.1797
H 4.7573 3.1376 5.6949
H 2.5647 0.3807 1.7318
H 2.8658 1.8893 0.8656

### CO[C@H]1[C@H](CO[C@@H]2CCCCOCC2)C[C@H]2[C@H](CCO)C[C@]21Br, C18H31BrO4

Rotational constants (GHz): 0.275, 0.117, 0.103

54
CO[C@H]1[C@H](CO[C@@H]2CCCCOCC2)C[C@H]2[C@H](CCO)C[C@]21Br C18H31BrO4
C 2.8055 -2.4080 1.9512
O 1.5338 -1.8036 2.0949
C 1.3010 -0.7690 1.1723
C -0.1695 -0.3581 1.2648
C -1.0933 -1.3344 0.5678
O -0.7722 -1.3437 -0.8066
C -1.3377 -2.4222 -1.5423
C -0.5357 -2.5735 -2.8423
C 0.0937 -1.3015 -3.4279
C -0.7787 -0.0569 -3.5589
C -2.0448 -0.2274 -4.3777
O -2.9024 -1.2522 -3.9058
C -3.3257 -1.1058 -2.5606
C -2.8489 -2.2815 -1.7307
C -0.1986 1.0659 0.7065
C 1.0821 1.6909 1.2397
C 1.1500 1.9423 2.7725
C 1.4768 3.3619 3.1913
C 0.3294 4.3126 2.9046
O 0.6474 5.6652 3.1896
C 2.3002 0.9112 2.8975
C 2.0944 0.5294 1.4232
Br 3.6951 0.6232 0.3131
H 2.8234 -3.2654 2.6180
H 2.9651 -2.7405 0.9219
H 3.6097 -1.7206 2.2216
H 1.5128 -1.1162 0.1552
H -0.4373 -0.3503 2.3256
H -2.1351 -1.0326 0.7251
H -0.9611 -2.3366 0.9921
H -1.1925 -3.3381 -0.9546
H -1.1789 -3.0484 -3.5810
H 0.2886 -3.2625 -2.6473
H 0.9535 -1.0318 -2.8130
H 0.4898 -1.5647 -4.4126
H -0.1911 0.7318 -4.0370
H -1.0266 0.3098 -2.5638
H -2.5871 0.7250 -4.4166
H -1.8008 -0.5144 -5.4009
H -2.9708 -0.1640 -2.1362
H -4.4178 -1.0781 -2.5527
H -3.2046 -3.1995 -2.2042
H -3.3283 -2.2333 -0.7493
H -1.0917 1.6148 1.0108
H -0.1762 1.0279 -0.3839
H 1.4487 2.5336 0.6561
H 0.2391 1.6053 3.2731
H 1.7118 3.3835 4.2605
H 2.3661 3.7079 2.6588
H -0.5628 3.9988 3.4572
H 0.0808 4.2893 1.8438
H 0.8545 5.7323 4.1235
H 3.2633 1.3836 3.0787
H 2.1537 0.0885 3.5949

### CC(=O)Oc1nccc(C(C)(C)C)n1, C10H14N2O2

Rotational constants (GHz): 1.238, 0.445, 0.377

28
CC(=O)Oc1nccc(C(C)(C)C)n1 C10H14N2O2
C -3.3684 -3.2565 -0.5627
C -2.5319 -2.0621 -0.8943
O -2.9213 -0.9502 -1.1050
O -1.2107 -2.4099 -0.9385
C -0.3343 -1.3671 -1.1478
N 0.1881 -1.3067 -2.3596
C 1.0690 -0.3179 -2.5245
C 1.3982 0.5717 -1.5136
C 0.7788 0.3982 -0.2788
C 1.0149 1.2846 0.9283
C 2.0530 2.3655 0.6485
C -0.3186 1.9408 1.3009
C 1.4918 0.4067 2.0888
N -0.0972 -0.6014 -0.1028
H -3.0856 -3.6318 0.4186
H -4.4148 -2.9752 -0.5704
H -3.1819 -4.0462 -1.2869
H 1.5207 -0.2401 -3.5047
H 2.1091 1.3617 -1.6907
H 3.0213 1.9363 0.3878
H 2.1880 2.9730 1.5427
H 1.7372 3.0281 -0.1580
H -0.6735 2.5861 0.4967
H -0.1894 2.5480 2.1973
H -1.0763 1.1838 1.4923
H 0.7615 -0.3703 2.3043
H 1.6278 1.0202 2.9798
H 2.4444 -0.0692 1.8522

### OB(O)c1cccc(-c2cccs2)c1, C10H9BO2S

Rotational constants (GHz): 1.320, 0.334, 0.272

23
OB(O)c1cccc(-c2cccs2)c1 C10H9BO2S
O -1.2655 2.0529 3.0588
B -0.0450 2.2617 2.4810
O 0.7396 3.2456 2.9993
C 0.5056 1.4415 1.2668
C 1.7768 1.7258 0.7551
C 2.2857 1.0082 -0.3206
C 1.5377 -0.0075 -0.9007
C 0.2598 -0.3096 -0.4207
C -0.5312 -1.3723 -1.0486
C -0.4855 -1.8086 -2.3484
C -1.3951 -2.8656 -2.6149
C -2.1206 -3.2188 -1.5133
S -1.6959 -2.2738 -0.1516
C -0.2349 0.4245 0.6598
H -1.7720 1.3491 2.6547
H 0.3148 3.6836 3.7396
H 2.3628 2.5121 1.2099
H 3.2727 1.2301 -0.7015
H 1.9492 -0.5841 -1.7177
H 0.1613 -1.3677 -3.0916
H -1.5104 -3.3362 -3.5787
H -2.8752 -3.9817 -1.4279
H -1.2348 0.1908 1.0113